## Computed effects of one substituent (gas phase, 298.15 K, from a machine-learned potential, ±2 kJ/mol)

### Bond dissociation enthalpy

| substituent | molecule | product | bond dissociation enthalpy (kJ/mol) |
| --- | --- | --- | --- |
| ethyl | CCCCCCC=O | [CH2]CCCC + [CH2]C=O | 343.1 |
| methyl | CCCCCC=O | [CH2]CCC + [CH2]C=O | 345.4 |
| H | CCCCC=O | [CH2]CC + [CH2]C=O | 345.6 |
| mercapto | O=CCCCCS | [CH2]C=O + [CH2]CCS | 345.6 |
| aminomethyl | NCCCCCC=O | [CH2]CCCN + [CH2]C=O | 345.7 |
| cyclopropyl | O=CCCCCC1CC1 | [CH2]C=O + [CH2]CCC1CC1 | 345.8 |
| formyl | O=CCCCCC=O | [CH2]C=O + [CH2]CCC=O | 345.8 |
| isopropyl | CC(C)CCCCC=O | [CH2]CCC(C)C + [CH2]C=O | 345.9 |
| benzyl | O=CCCCCCc1ccccc1 | [CH2]C=O + [CH2]CCCc1ccccc1 | 346.1 |
| vinyl | C=CCCCCC=O | [CH2]CCC=C + [CH2]C=O | 346.3 |
| acetoxy | CC(=O)OCCCCC=O | [CH2]CCOC(C)=O + [CH2]C=O | 346.4 |
| tert-butyl | CC(C)(C)CCCCC=O | [CH2]CCC(C)(C)C + [CH2]C=O | 346.5 |
| hydroxy | O=CCCCCO | [CH2]C=O + [CH2]CCO | 346.6 |
| trifluoromethyl | O=CCCCCC(F)(F)F | [CH2]C=O + [CH2]CCC(F)(F)F | 346.7 |
| phenyl | O=CCCCCc1ccccc1 | [CH2]C=O + [CH2]CCc1ccccc1 | 346.8 |
| acetyl | CC(=O)CCCCC=O | [CH2]CCC(C)=O + [CH2]C=O | 346.9 |
| hydroxymethyl | O=CCCCCCO | [CH2]C=O + [CH2]CCCO | 347.0 |
| amino | NCCCCC=O | [CH2]CCN + [CH2]C=O | 347.0 |
| carboxy | O=CCCCCC(=O)O | [CH2]C=O + [CH2]CCC(=O)O | 347.2 |
| ethynyl | C#CCCCCC=O | C#CCC[CH2] + [CH2]C=O | 347.4 |
| peroxycarboxy | O=CCCCCC(=O)OO | [CH2]C=O + [CH2]CCC(=O)OO | 347.5 |
| fluoro | O=CCCCCF | [CH2]C=O + [CH2]CCF | 347.9 |
| acetamido | CC(=O)NCCCCC=O | [CH2]CCNC(C)=O + [CH2]C=O | 348.1 |
| bromo | O=CCCCCBr | [CH2]C=O + [CH2]CCBr | 348.3 |
| nitrosooxy | O=CCCCCON=O | [CH2]C=O + [CH2]CCON=O | 348.4 |
| chloro | O=CCCCCCl | [CH2]C=O + [CH2]CCCl | 348.5 |
| methylthio | CSCCCCC=O | [CH2]CCSC + [CH2]C=O | 348.7 |
| cyano | N#CCCCCC=O | [CH2]CCC#N + [CH2]C=O | 349.1 |
| dimethylphosphoryl | CP(C)(=O)CCCCC=O | [CH2]CCP(C)(C)=O + [CH2]C=O | 349.1 |
| azidocarbonyl | [N-]=[N+]=NC(=O)CCCCC=O | [CH2]CCC(=O)N=[N+]=[N-] + [CH2]C=O | 349.2 |
| methoxycarbonyl | COC(=O)CCCCC=O | [CH2]CCC(=O)OC + [CH2]C=O | 349.3 |
| nitro | O=CCCCC[N+](=O)[O-] | [CH2]C=O + [CH2]CC[N+](=O)[O-] | 349.7 |
| dimethylamino | CN(C)CCCCC=O | [CH2]CCN(C)C + [CH2]C=O | 350.2 |
| methylsulfonyl | CS(=O)(=O)CCCCC=O | [CH2]CCS(C)(=O)=O + [CH2]C=O | 350.3 |
| methoxy | COCCCCC=O | [CH2]CCOC + [CH2]C=O | 351.0 |
| methylsulfonyloxy | CS(=O)(=O)OCCCCC=O | [CH2]CCOS(C)(=O)=O + [CH2]C=O | 353.4 |
| carbamoyl | NC(=O)CCCCC=O | [CH2]CCC(N)=O + [CH2]C=O | 353.7 |
| phosphono | O=CCCCCP(=O)(O)O | [CH2]C=O + [CH2]CCP(=O)(O)O | 356.7 |

| substituent | molecule | product | bond dissociation enthalpy (kJ/mol) |
| --- | --- | --- | --- |
| methylthio | CSCOC(=O)OCc1ccco1 | CSCO[C]=O + [O]Cc1ccco1 | 428.0 |
| dimethylphosphino | CP(C)COC(=O)OCc1ccco1 | CP(C)CO[C]=O + [O]Cc1ccco1 | 429.3 |
| hydroxymethyl | O=C(OCCO)OCc1ccco1 | O=[C]OCCO + [O]Cc1ccco1 | 430.8 |
| 4-fluorophenyl | O=C(OCc1ccc(F)cc1)OCc1ccco1 | O=[C]OCc1ccc(F)cc1 + [O]Cc1ccco1 | 430.8 |
| H | COC(=O)OCc1ccco1 | CO[C]=O + [O]Cc1ccco1 | 431.4 |
| bromo | O=C(OCBr)OCc1ccco1 | O=[C]OCBr + [O]Cc1ccco1 | 435.7 |

### Deprotonation enthalpy

| substituent | molecule | product | deprotonation enthalpy (kJ/mol) |
| --- | --- | --- | --- |
| nitro | O=Cc1cccc(NC(=O)C[N+](=O)[O-])c1 | O=Cc1cccc([N-]C(=O)C[N+](=O)[O-])c1 | 1373.4 |
| methylsulfonyl | CS(=O)(=O)CC(=O)Nc1cccc(C=O)c1 | CS(=O)(=O)CC(=O)[N-]c1cccc(C=O)c1 | 1382.0 |
| cyano | N#CCC(=O)Nc1cccc(C=O)c1 | N#CCC(=O)[N-]c1cccc(C=O)c1 | 1384.1 |
| carbamoyl | NC(=O)CC(=O)Nc1cccc(C=O)c1 | NC(=O)CC(=O)[N-]c1cccc(C=O)c1 | 1389.4 |
| hydroxy | O=Cc1cccc(NC(=O)CO)c1 | O=Cc1cccc([N-]C(=O)CO)c1 | 1392.0 |
| trifluoromethyl | O=Cc1cccc(NC(=O)CC(F)(F)F)c1 | O=Cc1cccc([N-]C(=O)CC(F)(F)F)c1 | 1392.3 |
| acetamido | CC(=O)NCC(=O)Nc1cccc(C=O)c1 | CC(=O)NCC(=O)[N-]c1cccc(C=O)c1 | 1393.2 |
| carboxy | O=Cc1cccc(NC(=O)CC(=O)O)c1 | O=Cc1cccc([N-]C(=O)CC(=O)O)c1 | 1395.1 |
| hydroxymethyl | O=Cc1cccc(NC(=O)CCO)c1 | O=Cc1cccc([N-]C(=O)CCO)c1 | 1398.1 |
| formyl | O=CCC(=O)Nc1cccc(C=O)c1 | O=CCC(=O)[N-]c1cccc(C=O)c1 | 1399.4 |
| acetoxy | CC(=O)OCC(=O)Nc1cccc(C=O)c1 | CC(=O)OCC(=O)[N-]c1cccc(C=O)c1 | 1404.4 |
| acetyl | CC(=O)CC(=O)Nc1cccc(C=O)c1 | CC(=O)CC(=O)[N-]c1cccc(C=O)c1 | 1404.8 |
| bromo | O=Cc1cccc(NC(=O)CBr)c1 | O=Cc1cccc([N-]C(=O)CBr)c1 | 1407.4 |
| mercapto | O=Cc1cccc(NC(=O)CS)c1 | O=Cc1cccc([N-]C(=O)CS)c1 | 1409.7 |
| chloro | O=Cc1cccc(NC(=O)CCl)c1 | O=Cc1cccc([N-]C(=O)CCl)c1 | 1409.9 |
| fluoro | O=Cc1cccc(NC(=O)CF)c1 | O=Cc1cccc([N-]C(=O)CF)c1 | 1415.5 |
| vinyl | C=CCC(=O)Nc1cccc(C=O)c1 | C=CCC(=O)[N-]c1cccc(C=O)c1 | 1420.2 |
| methylthio | CSCC(=O)Nc1cccc(C=O)c1 | CSCC(=O)[N-]c1cccc(C=O)c1 | 1420.2 |
| phenyl | O=Cc1cccc(NC(=O)Cc2ccccc2)c1 | O=Cc1cccc([N-]C(=O)Cc2ccccc2)c1 | 1420.2 |
| ethynyl | C#CCC(=O)Nc1cccc(C=O)c1 | C#CCC(=O)[N-]c1cccc(C=O)c1 | 1421.2 |
| methoxycarbonyl | COC(=O)CC(=O)Nc1cccc(C=O)c1 | COC(=O)CC(=O)[N-]c1cccc(C=O)c1 | 1421.3 |
| tert-butyl | CC(C)(C)CC(=O)Nc1cccc(C=O)c1 | CC(C)(C)CC(=O)[N-]c1cccc(C=O)c1 | 1422.3 |
| isopropyl | CC(C)CC(=O)Nc1cccc(C=O)c1 | CC(C)CC(=O)[N-]c1cccc(C=O)c1 | 1423.7 |
| amino | NCC(=O)Nc1cccc(C=O)c1 | NCC(=O)[N-]c1cccc(C=O)c1 | 1424.1 |
| aminomethyl | NCCC(=O)Nc1cccc(C=O)c1 | NCCC(=O)[N-]c1cccc(C=O)c1 | 1424.3 |
| ethyl | CCCC(=O)Nc1cccc(C=O)c1 | CCCC(=O)[N-]c1cccc(C=O)c1 | 1425.3 |
| H | CC(=O)Nc1cccc(C=O)c1 | CC(=O)[N-]c1cccc(C=O)c1 | 1427.8 |
| methoxy | COCC(=O)Nc1cccc(C=O)c1 | COCC(=O)[N-]c1cccc(C=O)c1 | 1427.8 |
| methyl | CCC(=O)Nc1cccc(C=O)c1 | CCC(=O)[N-]c1cccc(C=O)c1 | 1428.5 |
| cyclopropyl | O=Cc1cccc(NC(=O)CC2CC2)c1 | O=Cc1cccc([N-]C(=O)CC2CC2)c1 | 1428.6 |
| dimethylamino | CN(C)CC(=O)Nc1cccc(C=O)c1 | CN(C)CC(=O)[N-]c1cccc(C=O)c1 | 1436.9 |